## Bond lengths and angles of C=C[C@@H](CCO)C[C@H](C=C)c1ccco1, calculated (gas phase, atoms numbered as in the SMILES, hydrogens last)

| bond | length (Å) |
| --- | --- |
| C1=C2 | 1.332 |
| C2-C3 | 1.498 |
| C3-C4 | 1.532 |
| C4-C5 | 1.512 |
| C5-O6 | 1.424 |
| C3-C7 | 1.531 |
| C7-C8 | 1.531 |
| C8-C9 | 1.505 |
| C9=C10 | 1.331 |
| C8-C11 | 1.494 |
| C11:C12 | 1.359 |
| C12:C13 | 1.433 |
| C13:C14 | 1.354 |
| C14:O15 | 1.360 |
| O15:C11 | 1.364 |

| angle | value (degrees) |
| --- | --- |
| C1-C2-C3 | 124.6 |
| C2-C3-C4 | 110.8 |
| C2-C3-C7 | 110.7 |
| C4-C3-C7 | 109.6 |
| C3-C4-C5 | 113.3 |
| C4-C5-O6 | 107.6 |
| C3-C7-C8 | 114.6 |
| C7-C8-C9 | 110.5 |
| C7-C8-C11 | 111.5 |
| C9-C8-C11 | 110.0 |
| C8-C9-C10 | 124.1 |
| C8-C11-C12 | 134.3 |
| C8-C11-O15 | 115.8 |
| C12-C11-O15 | 109.9 |